**Heats of reaction (computed, gas phase, 298.15 K, ±3 kJ/mol)**

reaction,type,heat of reaction (kJ/mol),ΔG (kJ/mol)
CC(=O)O + CC1(N)CCC1 → CC(=O)NC1(C)CCC1 + O,reverse of the hydrolysis of the C(=O)-N bond,-19,-13
CC + CC1(NC=O)CCC1 → CC(=O)NC1(C)CCC1 + C,reverse of the exchange of groups with methane,-36,-35
CC1(NC(=O)CCl)CCC1 + Cl → CC(=O)NC1(C)CCC1 + ClCl,reverse of the chlorination of a saturated carbon,115,110
CCC(C)(C)NC(C)=O → CC(=O)NC1(C)CCC1 + [H][H],reverse of the opening of the four-membered ring with hydrogen,141,112
CCCC(C)NC(C)=O → CC(=O)NC1(C)CCC1 + [H][H],reverse of the opening of the four-membered ring with hydrogen,134,108
CC(=O)NC1(C)CCC1Cl + Cl → CC(=O)NC1(C)CCC1 + ClCl,reverse of the chlorination of a saturated carbon,138,135
CC(=O)O + NC1CCCS1 → CC(=O)NC1CCCS1 + O,reverse of the hydrolysis of the C(=O)-N bond,-21,-16
CC(=O)NC1CCCS1=O + O → CC(=O)NC1CCCS1 + OO,reverse of the oxidation of the sulfur atom with hydrogen peroxide,217,210
CC + O=CNC1CCCS1 → CC(=O)NC1CCCS1 + C,reverse of the exchange of groups with methane,-38,-37
CC(=O)NC1(Cl)CCCS1 + Cl → CC(=O)NC1CCCS1 + ClCl,reverse of the chlorination of a saturated carbon,111,107
CC(=O)NC1CCC(Cl)S1 + Cl → CC(=O)NC1CCCS1 + ClCl,reverse of the chlorination of a saturated carbon,121,117